# Conformers of CN[C@]12C[C@H](OC)CCCC[C@@H]1[C@@H](B(O)O)N2/C=N\c1nnco1, computed (gas phase, atoms numbered as in the SMILES, hydrogens last, ±0.1 kcal/mol)

conformer: shape, ΔE (kcal/mol)
- 1: C1-N2-C3-C4 -164°; C4-C5-O6-C7 84°; C12-C13-B14-O15 -45°; C13-B14-O15-H45 -178°; C13-B14-O16-H46 23°; hydrogen bond N2-H···O6 2.27 Å; hydrogen bond O16-H···N21 1.75 Å, 0.00
- 2: C1-N2-C3-C4 -169°; C4-C5-O6-C7 68°; C12-C13-B14-O15 110°; C13-B14-O15-H45 8°; C13-B14-O16-H46 180°, 1.73
- 3: C1-N2-C3-C4 -61°; C4-C5-O6-C7 163°; C12-C13-B14-O15 -27°; C13-B14-O15-H45 -176°; C13-B14-O16-H46 13°; hydrogen bond O16-H···N21 1.70 Å, 4.24
- 4: C1-N2-C3-C4 -168°; C4-C5-O6-C7 66°; C12-C13-B14-O15 -91°; C13-B14-O15-H45 175°; C13-B14-O16-H46 -177°; hydrogen bond N2-H···N21 2.11 Å, 5.04